Computed reaction energies (gas phase, 298.15 K, from a machine-learned potential, ±0.7 kcal/mol)

reaction                                                                                  type                             heat of reaction (kcal/mol)
COC(=O)CC(N)C[N+](=O)[O-] + methane (C) = CC(N)C[N+](=O)[O-] + methyl acetate (COC(C)=O)  exchange of groups with methane  3.5